**Tautomeric equilibria (calculated, isolated molecules, 298.15 K, from a machine-learned potential, ±3 kJ/mol)**

tautomer A	tautomer B	ΔH (A to B) (kJ/mol)	ΔG (A to B) (kJ/mol)	B at equilibrium (%)
O=C1CC(CO)CN1S	OCC1C=C(O)N(S)C1	86	90	<1
O=C1CC(CO)CN1c1ccccc1	OCC1C=C(O)N(c2ccccc2)C1	113	113	<1
O=C1CC(Cc2ccccc2)CN1	OC1=NCC(Cc2ccccc2)C1	48	50	<1
O=C1CC(Cc2ccccc2)CN1	OC1=CC(Cc2ccccc2)CN1	110	111	<1
O=C1CC(Cc2ccccc2)CN1C(F)(F)F	OC1=CC(Cc2ccccc2)CN1C(F)(F)F	96	96	<1
O=C1CC(Cc2ccccc2)CN1CO	OCN1CC(Cc2ccccc2)C=C1O	114	113	<1
O=C1CC(Cc2ccccc2)CN1F	OC1=CC(Cc2ccccc2)CN1F	66	65	<1
O=C1CC(Cc2ccccc2)CN1O	OC1=CC(Cc2ccccc2)CN1O	91	92	<1
O=C1CC(Cc2ccccc2)CN1[N+](=O)[O-]	O=[N+]([O-])N1CC(Cc2ccccc2)C=C1O	60	65	<1